Conformers, calculated (gas phase, atoms numbered as in the SMILES, hydrogens last, ±0.4 kJ/mol)

CC(=O)[C@@H]1CCC[C@@]2(O)SCC[C@H](CCO)[C@@H]12:

conformer	shape	ΔE (kJ/mol)
1	C1-C2-C4-C5 63°; C7-C8-O9-H28 64°; C12-C13-C14-C15 -178°; C13-C14-C15-O16 -52°; C14-C15-O16-H38 -65°; C2 on C4 equatorial; O9 on C8 equatorial; S10 on C8 axial; C13 on C17 equatorial; C7 on C8 equatorial; O9 on C8 axial; C14 on C13 axial; C4 on C17 axial	0.0
2	C1-C2-C4-C5 75°; C7-C8-O9-H28 65°; C12-C13-C14-C15 85°; C13-C14-C15-O16 66°; C14-C15-O16-H38 72°; C2 on C4 equatorial; O9 on C8 equatorial; S10 on C8 axial; C13 on C17 equatorial; C7 on C8 equatorial; O9 on C8 axial; C14 on C13 axial; C4 on C17 axial	7.2
3	C1-C2-C4-C5 63°; C7-C8-O9-H28 65°; C12-C13-C14-C15 145°; C13-C14-C15-O16 64°; C14-C15-O16-H38 173°; C2 on C4 equatorial; O9 on C8 equatorial; S10 on C8 axial; C13 on C17 equatorial; C7 on C8 equatorial; O9 on C8 axial; C14 on C13 axial; C4 on C17 axial	9.4
4	C1-C2-C4-C5 -25°; C7-C8-O9-H28 -167°; C12-C13-C14-C15 -72°; C13-C14-C15-O16 179°; C14-C15-O16-H38 178°; C2 on C4 axial; O9 on C8 axial; S10 on C8 equatorial; C13 on C17 axial; C7 on C8 axial; O9 on C8 equatorial; C14 on C13 equatorial; C4 on C17 equatorial	13.1
5	C1-C2-C4-C5 67°; C7-C8-O9-H28 -46°; C12-C13-C14-C15 179°; C13-C14-C15-O16 -54°; C14-C15-O16-H38 -169°; C2 on C4 equatorial; O9 on C8 equatorial; S10 on C8 axial; C13 on C17 equatorial; C7 on C8 equatorial; O9 on C8 axial; C14 on C13 axial; C4 on C17 axial	17.4

CC(=O)[C@@H]1CCC[C@]2(O)SCC[C@@H](CCO)[C@H]12:

conformer	shape	ΔE (kJ/mol)
1	C1-C2-C4-C5 -175°; C7-C8-O9-H28 -71°; C12-C13-C14-C15 -58°; C13-C14-C15-O16 -60°; C14-C15-O16-H38 71°	0.0
2	C1-C2-C4-C5 -20°; C7-C8-O9-H28 -78°; C12-C13-C14-C15 -63°; C13-C14-C15-O16 -173°; C14-C15-O16-H38 -61°	1.1
3	C1-C2-C4-C5 -161°; C7-C8-O9-H28 -161°; C12-C13-C14-C15 51°; C13-C14-C15-O16 65°; C14-C15-O16-H38 173°	1.4
4	C1-C2-C4-C5 8°; C7-C8-O9-H28 -74°; C12-C13-C14-C15 -162°; C13-C14-C15-O16 -179°; C14-C15-O16-H38 56°	6.1

C[C@@H](c1ccccn1)[C@@H]1CCC[C@H]1O:

conformer	shape	ΔE (kJ/mol)
1	C1-C2-C3-C4 -105°; C1-C2-C9-C10 81°; C12-C13-O14-H31 151°; hydrogen bond O14-H···N8 1.87 Å	0.0
2	C1-C2-C3-C4 -119°; C1-C2-C9-C10 -178°; C12-C13-O14-H31 169°	8.8
3	C1-C2-C3-C4 -114°; C1-C2-C9-C10 -175°; C12-C13-O14-H31 -64°	9.7
4	C1-C2-C3-C4 -141°; C1-C2-C9-C10 -61°; C12-C13-O14-H31 54°	10.9

C[C@@H](c1ccccn1)[C@H]1CCC[C@@H]1O:

conformer	shape	ΔE (kJ/mol)
1	C1-C2-C3-C4 -77°; C1-C2-C9-C10 62°; C12-C13-O14-H31 -168°; hydrogen bond O14-H···N8 2.13 Å	0.0
2	C1-C2-C3-C4 -83°; C1-C2-C9-C10 73°; C12-C13-O14-H31 -171°; hydrogen bond O14-H···N8 2.04 Å	3.8
3	C1-C2-C3-C4 -131°; C1-C2-C9-C10 152°; C12-C13-O14-H31 170°; hydrogen bond O14-H···N8 2.12 Å	5.8
4	C1-C2-C3-C4 31°; C1-C2-C9-C10 46°; C12-C13-O14-H31 175°; hydrogen bond O14-H···N8 1.99 Å	7.7
5	C1-C2-C3-C4 72°; C1-C2-C9-C10 61°; C12-C13-O14-H31 66°	12.3

COC(=O)c1cccc(C(=O)CNC(C)=O)c1:

conformer	shape	ΔE (kJ/mol)
1	C1-O2-C3-O4 0°; O2-C3-C5-C6 -180°; C8-C9-C10-O11 0°; C9-C10-C12-N13 -180°; C10-C12-N13-C14 180°	0.0
2	C1-O2-C3-O4 0°; O2-C3-C5-C6 0°; C8-C9-C10-O11 0°; C9-C10-C12-N13 -180°; C10-C12-N13-C14 -179°	1.2
3	C1-O2-C3-O4 0°; O2-C3-C5-C6 -180°; C8-C9-C10-O11 -180°; C9-C10-C12-N13 180°; C10-C12-N13-C14 179°	1.4
4	C1-O2-C3-O4 0°; O2-C3-C5-C6 0°; C8-C9-C10-O11 3°; C9-C10-C12-N13 180°; C10-C12-N13-C14 -171°	1.6
5	C1-O2-C3-O4 0°; O2-C3-C5-C6 3°; C8-C9-C10-O11 -179°; C9-C10-C12-N13 -180°; C10-C12-N13-C14 -179°	3.1

CC(=O)[C@@H]1C[C@@H]2OC[C@@H]2[C@@H]2CCC[C@@H](OC(F)(F)F)[C@H]2[C@H]1B(O)O:

conformer	shape	ΔE (kJ/mol)
1	C1-C2-C4-C5 74°; C13-C14-O15-C16 -142°; C14-O15-C16-F17 -176°; C20-C21-B22-O23 89°; C21-B22-O23-H45 177°; hydrogen bond O24-H···O15 2.20 Å	0.0
2	C1-C2-C4-C5 64°; C13-C14-O15-C16 -75°; C14-O15-C16-F17 -165°; C20-C21-B22-O23 68°; C21-B22-O23-H45 175°; C9 on C10 equatorial; O15 on C14 axial; C21 on C20 equatorial	0.8
3	C1-C2-C4-C5 -130°; C13-C14-O15-C16 -71°; C14-O15-C16-F17 -154°; C20-C21-B22-O23 -104°; C21-B22-O23-H45 178°	10.2